**Reaction energies (calculated, isolated molecules, 298.15 K, ±0.5 kcal/mol)**

| reaction | heat of reaction (kcal/mol) |
| --- | --- |
| CNC1(N)CCC1 + ClCl ⇌ NC1(NCCl)CCC1 + Cl | -33.7 |
| CNC1(N)CCC1 + [H][H] ⇌ CCCC(N)NC | -29.9 |